Reaction energies (calculated, gas phase, 298.15 K, ±0.6 to 1.3 kcal/mol)

| reaction | heat of reaction (kcal/mol) | Gibbs energy of reaction (kcal/mol) |
| --- | --- | --- |
| Cc1[nH]nnc1[N+](=O)[O-] + 3 [H][H] → Cc1[nH]nnc1N + 2 O | -113.0 | -110.2 |
| Cc1[nH]nnc1[N+](=O)[O-] + ClCl → O=[N+]([O-])c1nn[nH]c1CCl + Cl | -25.2 | -24.3 |
| Cc1c(C(=O)O)c(SC2(C)CS2)cc2ccc(Br)cc12 + OO → Cc1c(C(=O)O)c(S(=O)C2(C)CS2)cc2ccc(Br)cc12 + O | -50.0 | -47.9 |
| Cc1c(C(=O)O)c(SC2(C)CS2)cc2ccc(Br)cc12 + ClCl → Cc1c(C(=O)O)c(SC2(C)CS2)cc2ccc(Br)c(Cl)c12 + Cl | -19.4 | -18.3 |
| Cc1c(C(=O)O)c(SC2(C)CS2)cc2ccc(Br)cc12 + C → Cc1c(SC2(C)CS2)cc2ccc(Br)cc2c1C + O=CO | 6.8 | 4.8 |
| Cc1c(C(=O)O)c(SC2(C)CS2)cc2ccc(Br)cc12 + ClCl → Cc1c(C(=O)O)c(SC2(C)CS2)cc2c(Cl)cc(Br)cc12 + Cl | -28.1 | -27.4 |
| Cc1c(C(C)C)cc2oncc2c1C + ClCl → Cc1c(C(C)CCl)cc2oncc2c1C + Cl | -28.9 | -28.2 |
| Cc1c(C(C)C)cc2oncc2c1C + O[N+](=O)[O-] → Cc1c(C(C)C)c([N+](=O)[O-])c2oncc2c1C + O | -20.8 | -19.0 |
| Cc1c(C(C)C)cc2oncc2c1C + C → CCC + Cc1cc2oncc2c(C)c1C | 2.3 | -0.1 |
| Cc1c(C(C)C)cc2oncc2c1C + ClCl → Cc1c(C(C)(C)Cl)cc2oncc2c1C + Cl | -27.9 | -26.3 |
| Cc1c(CN)c(Nc2cccnc2)nc2cc(N)cc(CCO)c12 + ClCl → NCc1c(Nc2cccnc2)nc2cc(N)cc(CCO)c2c1CCl + Cl | -24.0 | -23.3 |
| Cc1c(CN)c(Nc2cccnc2)nc2cc(N)cc(CCO)c12 → Cc1c(CN)c(Nc2cccnc2)nc2cc(N)cc(CC=O)c12 + [H][H] | 17.3 | 8.3 |
| Cc1c(CN)c(Nc2cccnc2)nc2cc(N)cc(CCO)c12 → C=Cc1cc(N)cc2nc(Nc3cccnc3)c(CN)c(C)c12 + O | 6.7 | -5.0 |
| Cc1c(CN)c(Nc2cccnc2)nc2cc(N)cc(CCO)c12 + O[N+](=O)[O-] → Cc1c(CN)c(Nc2cccnc2)nc2cc(N)c([N+](=O)[O-])c(CCO)c12 + O | -25.4 | -23.8 |